Relaxed molecules: calculated positions (Å); atoms in the order of the SMILES, hydrogens last

CC(=O)N/C(C)=C\c1ccncc1:

Bonds of each atom but hydrogen, with their lengths:
C1: C2 1.509, H14 1.089, H15 1.086, H16 1.090
C2: C1 1.509, O3 1.213, N4 1.376
O3: C2 1.213
N4: C2 1.376, C5 1.400, H17 1.007
C5: N4 1.400, C6 1.496, C7 1.348
C6: C5 1.496, H18 1.088, H19 1.088, H20 1.087
C7: C5 1.348, C8 1.466, H21 1.081
C8: C7 1.466, C9 1.398, C13 1.399
C9: C8 1.398, C10 1.387, H22 1.080
C10: C9 1.387, N11 1.337, H23 1.083
N11: C10 1.337, C12 1.334
C12: N11 1.334, C13 1.390, H24 1.083
C13: C8 1.399, C12 1.390, H25 1.081

Double bonds: C2=O3, C5=C7
Aromatic bonds: C8:C9, C8:C13, C9:C10, C10:N11, N11:C12, C12:C13

C5=C7 Z: N4 and C8 on the same side

atom x y z
C1 2.086 0.307 -2.702
C2 1.064 -0.737 -2.323
O3 0.739 -1.638 -3.068
N4 0.558 -0.565 -1.055
C5 -0.338 -1.382 -0.356
C6 -0.540 -2.783 -0.839
C7 -0.930 -0.937 0.770
C8 -0.811 0.396 1.368
C9 -0.754 0.528 2.759
C10 -0.653 1.789 3.327
N11 -0.610 2.925 2.623
C12 -0.688 2.801 1.297
C13 -0.790 1.585 0.632
H14 3.036 0.077 -2.222
H15 2.221 0.286 -3.779
H16 1.780 1.305 -2.388
H17 0.854 0.268 -0.573
H18 0.414 -3.292 -0.964
H19 -1.145 -3.322 -0.113
H20 -1.032 -2.800 -1.808
H21 -1.503 -1.661 1.333
H22 -0.782 -0.348 3.390
H23 -0.600 1.897 4.403
H24 -0.677 3.725 0.733
H25 -0.898 1.575 -0.444

N#CCCOCc1ccncc1:

Bonds of each atom but hydrogen, with their lengths:
N1: C2 1.156
C2: N1 1.156, C3 1.463
C3: C2 1.463, C4 1.519, H13 1.089, H14 1.088
C4: C3 1.519, O5 1.409, H15 1.094, H16 1.095
O5: C4 1.409, C6 1.412
C6: O5 1.412, C7 1.508, H17 1.097, H18 1.089
C7: C6 1.508, C8 1.391, C12 1.390
C8: C7 1.391, C9 1.390, H19 1.081
C9: C8 1.390, N10 1.336, H20 1.083
N10: C9 1.336, C11 1.335
C11: N10 1.335, C12 1.391, H21 1.082
C12: C7 1.390, C11 1.391, H22 1.082

Triple bond: N1#C2
Aromatic bonds: C7:C8, C7:C12, C8:C9, C9:N10, N10:C11, C11:C12

atom x y z
N1 0.866 1.636 -3.063
C2 0.425 0.568 -3.027
C3 -0.151 -0.774 -2.945
C4 -0.404 -1.171 -1.501
O5 0.849 -1.245 -0.861
C6 0.739 -1.362 0.542
C7 0.265 -0.095 1.208
C8 0.587 1.155 0.690
C9 0.145 2.289 1.361
N10 -0.572 2.260 2.488
C11 -0.872 1.055 2.977
C12 -0.488 -0.139 2.376
H13 -1.084 -0.792 -3.507
H14 0.537 -1.481 -3.405
H15 -1.049 -0.433 -1.016
H16 -0.905 -2.144 -1.472
H17 0.073 -2.192 0.808
H18 1.739 -1.611 0.894
H19 1.156 1.248 -0.224
H20 0.378 3.272 0.972
H21 -1.457 1.042 3.887
H22 -0.777 -1.084 2.817

CC(O)(O)C1CC1:

Bonds of each atom but hydrogen, with their lengths:
C1: C2 1.514, H8 1.087, H9 1.087, H10 1.090
C2: C1 1.514, O3 1.412, O4 1.412, C5 1.506
O3: C2 1.412, H11 0.961
O4: C2 1.412, H12 0.961
C5: C2 1.506, C6 1.498, C7 1.504, H13 1.080
C6: C5 1.498, C7 1.506, H14 1.078, H15 1.079
C7: C5 1.504, C6 1.506, H16 1.079, H17 1.079

atom x y z
C1 -0.565 -1.707 0.786
C2 -0.165 -0.726 -0.296
O3 -0.948 -1.048 -1.426
O4 1.206 -0.849 -0.612
C5 -0.401 0.703 0.117
C6 0.645 1.471 0.865
C7 0.338 1.820 -0.567
H8 0.038 -1.535 1.674
H9 -1.617 -1.586 1.032
H10 -0.408 -2.727 0.434
H11 -0.797 -0.357 -2.077
H12 1.335 -1.745 -0.936
H13 -1.431 0.893 0.382
H14 1.581 0.968 1.049
H15 0.315 2.148 1.637
H16 -0.204 2.732 -0.764
H17 1.080 1.545 -1.300